# Bond dissociation enthalpies, calculated (gas phase, 298.15 K, from a machine-learned potential, ±0.6 kcal/mol)

## CC(=O)OCC(=O)N(C)CBr

| bond | radicals formed | bond dissociation enthalpy (kcal/mol) |
| --- | --- | --- |
| C-Br | [CH2]N(C)C(=O)COC(C)=O + [Br] (bromine atom) | 64.7 |
| C-O | CC([O])=O + [CH2]C(=O)N(C)CBr | 83.3 |
| C-C | [CH2]OC(C)=O + CN([C]=O)CBr | 84.6 |
| C-N | C[N]C(=O)COC(C)=O + [CH2]Br | 90.6 |
| C-N | CC(=O)OCC(=O)[N]CBr + [CH3] (methyl radical) | 91.9 |
| C-N | CC(=O)OC[C]=O + C[N]CBr | 92.5 |
| C-H | CC(=O)O[CH]C(=O)N(C)CBr + [H] (hydrogen atom) | 93.7 |
| C-H | [CH2]N(CBr)C(=O)COC(C)=O + [H] (hydrogen atom) | 95.4 |
| C-C | [CH3] (methyl radical) + CN(CBr)C(=O)CO[C]=O | 96.6 |
| C-H | CC(=O)OCC(=O)N(C)[CH]Br + [H] (hydrogen atom) | 97.5 |
| C-H | [CH2]C(=O)OCC(=O)N(C)CBr + [H] (hydrogen atom) | 98.9 |
| C-O | C[C]=O (acetyl radical) + CN(CBr)C(=O)C[O] | 99.6 |

## CC(=O)OCC(=O)N(C)CC#N

| bond | radicals formed | bond dissociation enthalpy (kcal/mol) |
| --- | --- | --- |
| C-N | C[N]C(=O)COC(C)=O + [CH2]C#N | 78.9 |
| C-O | CC([O])=O + [CH2]C(=O)N(C)CC#N | 83.5 |
| C-C | [CH2]OC(C)=O + CN([C]=O)CC#N | 84.2 |
| C-H | CC(=O)OCC(=O)N(C)[CH]C#N + [H] (hydrogen atom) | 84.7 |
| C-N | CC(=O)OCC(=O)[N]CC#N + [CH3] (methyl radical) | 89.4 |
| C-N | CC(=O)OC[C]=O + C[N]CC#N | 91.2 |
| C-H | CC(=O)O[CH]C(=O)N(C)CC#N + [H] (hydrogen atom) | 93.6 |
| C-H | [CH2]N(CC#N)C(=O)COC(C)=O + [H] (hydrogen atom) | 94.1 |
| C-C | [CH3] (methyl radical) + CN(CC#N)C(=O)CO[C]=O | 96.8 |
| C-H | [CH2]C(=O)OCC(=O)N(C)CC#N + [H] (hydrogen atom) | 99.3 |
| C-O | C[C]=O (acetyl radical) + CN(CC#N)C(=O)C[O] | 100.4 |
| C-C | [CH2]N(C)C(=O)COC(C)=O + [C]#N | 109.4 |

## CC(=O)OCC(=O)N(C)CC(=O)O

| bond | radicals formed | bond dissociation enthalpy (kcal/mol) |
| --- | --- | --- |
| C-O | CC([O])=O + [CH2]C(=O)N(C)CC(=O)O | 83.4 |
| C-C | [CH2]N(C)C(=O)COC(C)=O + O=[C]O | 84.4 |
| C-C | [CH2]OC(C)=O + CN([C]=O)CC(=O)O | 84.5 |
| C-N | C[N]C(=O)COC(C)=O + [CH2]C(=O)O | 84.8 |
| C-H | CC(=O)OCC(=O)N(C)[CH]C(=O)O + [H] (hydrogen atom) | 87.9 |
| C-N | CC(=O)OCC(=O)[N]CC(=O)O + [CH3] (methyl radical) | 90.3 |
| C-N | CC(=O)OC[C]=O + C[N]CC(=O)O | 91.1 |
| C-H | CC(=O)O[CH]C(=O)N(C)CC(=O)O + [H] (hydrogen atom) | 93.9 |
| C-H | [CH2]N(CC(=O)O)C(=O)COC(C)=O + [H] (hydrogen atom) | 93.9 |
| C-C | [CH3] (methyl radical) + CN(CC(=O)O)C(=O)CO[C]=O | 96.3 |
| C-H | [CH2]C(=O)OCC(=O)N(C)CC(=O)O + [H] (hydrogen atom) | 98.9 |
| C-O | C[C]=O (acetyl radical) + CN(CC(=O)O)C(=O)C[O] | 100.1 |
| C-O | CC(=O)OCC(=O)N(C)C[C]=O + [OH] (hydroxyl radical) | 109.5 |
| O-H | CC(=O)OCC(=O)N(C)CC([O])=O + [H] (hydrogen atom) | 111.1 |

## CC(=O)OCC(=O)N(C)CC(C)(C)C

| bond | radicals formed | bond dissociation enthalpy (kcal/mol) |
| --- | --- | --- |
| C-C | [CH2]N(C)C(=O)COC(C)=O + C[C](C)C (tert-butyl radical) | 79.4 |
| C-C | [CH2]OC(C)=O + CN([C]=O)CC(C)(C)C | 83.2 |
| C-O | CC([O])=O + [CH2]C(=O)N(C)CC(C)(C)C | 83.8 |
| C-C | C[C](C)CN(C)C(=O)COC(C)=O + [CH3] (methyl radical) | 86.2 |
| C-N | CC(=O)OCC(=O)[N]CC(C)(C)C + [CH3] (methyl radical) | 87.1 |
| C-N | C[N]C(=O)COC(C)=O + [CH2]C(C)(C)C | 89.8 |
| C-N | CC(=O)OC[C]=O + C[N]CC(C)(C)C | 90.2 |
| C-H | [CH2]N(CC(C)(C)C)C(=O)COC(C)=O + [H] (hydrogen atom) | 91.6 |
| C-H | CC(=O)O[CH]C(=O)N(C)CC(C)(C)C + [H] (hydrogen atom) | 93.7 |
| C-C | [CH3] (methyl radical) + CN(CC(C)(C)C)C(=O)CO[C]=O | 96.1 |
| C-H | CC(=O)OCC(=O)N(C)[CH]C(C)(C)C + [H] (hydrogen atom) | 96.9 |
| C-H | [CH2]C(=O)OCC(=O)N(C)CC(C)(C)C + [H] (hydrogen atom) | 98.9 |
| C-O | C[C]=O (acetyl radical) + CN(CC(C)(C)C)C(=O)C[O] | 100.0 |
| C-H | [CH2]C(C)(C)CN(C)C(=O)COC(C)=O + [H] (hydrogen atom) | 101.3 |

## CC(=O)OCC(=O)N(C)CC(C)C

| bond | radicals formed | bond dissociation enthalpy (kcal/mol) |
| --- | --- | --- |
| C-C | [CH2]N(C)C(=O)COC(C)=O + C[CH]C (isopropyl radical) | 81.5 |
| C-C | [CH2]OC(C)=O + CC(C)CN(C)[C]=O | 83.5 |
| C-O | CC([O])=O + [CH2]C(=O)N(C)CC(C)C | 84.4 |
| C-N | CC(=O)OCC(=O)[N]CC(C)C + [CH3] (methyl radical) | 88.6 |
| C-C | C[CH]CN(C)C(=O)COC(C)=O + [CH3] (methyl radical) | 88.6 |
| C-N | C[N]C(=O)COC(C)=O + [CH2]C(C)C | 90.5 |
| C-N | CC(=O)OC[C]=O + C[N]CC(C)C | 91.6 |
| C-H | [CH2]N(CC(C)C)C(=O)COC(C)=O + [H] (hydrogen atom) | 92.6 |
| C-H | CC(=O)O[CH]C(=O)N(C)CC(C)C + [H] (hydrogen atom) | 94.4 |
| C-C | [CH3] (methyl radical) + CC(C)CN(C)C(=O)CO[C]=O | 96.3 |
| C-H | CC(=O)OCC(=O)N(C)[CH]C(C)C + [H] (hydrogen atom) | 96.7 |
| C-H | C[C](C)CN(C)C(=O)COC(C)=O + [H] (hydrogen atom) | 96.9 |
| C-H | [CH2]C(=O)OCC(=O)N(C)CC(C)C + [H] (hydrogen atom) | 99.0 |
| C-O | C[C]=O (acetyl radical) + CC(C)CN(C)C(=O)C[O] | 100.3 |
| C-H | [CH2]C(C)CN(C)C(=O)COC(C)=O + [H] (hydrogen atom) | 102.3 |

## CC(=O)OCC(=O)N(C)CC1CC1

| bond | radicals formed | bond dissociation enthalpy (kcal/mol) |
| --- | --- | --- |
| C-C | [CH2]OC(C)=O + CN([C]=O)CC1CC1 | 83.1 |
| C-O | CC([O])=O + [CH2]C(=O)N(C)CC1CC1 | 83.8 |
| C-N | C[N]C(=O)COC(C)=O + [CH2]C1CC1 | 86.8 |
| C-N | CC(=O)OCC(=O)[N]CC1CC1 + [CH3] (methyl radical) | 88.2 |
| C-N | CC(=O)OC[C]=O + C[N]CC1CC1 | 91.3 |
| C-C | [CH2]N(C)C(=O)COC(C)=O + [CH]1CC1 | 91.3 |
| C-H | [CH2]N(CC1CC1)C(=O)COC(C)=O + [H] (hydrogen atom) | 92.0 |
| C-H | CC(=O)OCC(=O)N(C)[CH]C1CC1 + [H] (hydrogen atom) | 93.4 |
| C-H | CC(=O)O[CH]C(=O)N(C)CC1CC1 + [H] (hydrogen atom) | 93.8 |
| C-C | [CH3] (methyl radical) + CN(CC1CC1)C(=O)CO[C]=O | 96.2 |
| C-H | [CH2]C(=O)OCC(=O)N(C)CC1CC1 + [H] (hydrogen atom) | 98.6 |
| C-O | C[C]=O (acetyl radical) + CN(CC1CC1)C(=O)C[O] | 100.0 |
| C-H | CC(=O)OCC(=O)N(C)C[C]1CC1 + [H] (hydrogen atom) | 106.4 |
| C-H | CC(=O)OCC(=O)N(C)CC1[CH]C1 + [H] (hydrogen atom) | 108.5 |

## CC(=O)OCC(=O)N(C)CC=O

| bond | radicals formed | bond dissociation enthalpy (kcal/mol) |
| --- | --- | --- |
| C-C | [CH2]N(C)C(=O)COC(C)=O + [CH]=O (formyl radical) | 74.2 |
| C-N | C[N]C(=O)COC(C)=O + [CH2]C=O | 80.5 |
| C-H | CC(=O)OCC(=O)N(C)[CH]C=O + [H] (hydrogen atom) | 81.7 |
| C-O | CC([O])=O + [CH2]C(=O)N(C)CC=O | 82.6 |
| C-C | [CH2]OC(C)=O + CN([C]=O)CC=O | 83.3 |
| C-N | CC(=O)OCC(=O)[N]CC=O + [CH3] (methyl radical) | 88.3 |
| C-H | CC(=O)OCC(=O)N(C)C[C]=O + [H] (hydrogen atom) | 88.4 |
| C-N | CC(=O)OC[C]=O + C[N]CC=O | 90.6 |
| C-H | CC(=O)O[CH]C(=O)N(C)CC=O + [H] (hydrogen atom) | 92.6 |
| C-H | [CH2]N(CC=O)C(=O)COC(C)=O + [H] (hydrogen atom) | 94.7 |
| C-C | [CH3] (methyl radical) + CN(CC=O)C(=O)CO[C]=O | 94.9 |
| C-H | [CH2]C(=O)OCC(=O)N(C)CC=O + [H] (hydrogen atom) | 97.8 |
| C-O | C[C]=O (acetyl radical) + CN(CC=O)C(=O)C[O] | 98.9 |

## CC(=O)OCC(=O)N(C)CCN

| bond | radicals formed | bond dissociation enthalpy (kcal/mol) |
| --- | --- | --- |
| C-C | [CH2]N(C)C(=O)COC(C)=O + [CH2]N | 77.1 |
| C-C | [CH2]OC(C)=O + CN([C]=O)CCN | 84.7 |
| C-O | CC([O])=O + [CH2]C(=O)N(C)CCN | 85.6 |
| C-N | [CH2]CN(C)C(=O)COC(C)=O + [NH2] (amino radical) | 88.5 |
| C-N | CC(=O)OCC(=O)[N]CCN + [CH3] (methyl radical) | 89.8 |
| C-H | CC(=O)OCC(=O)N(C)C[CH]N + [H] (hydrogen atom) | 90.5 |
| C-N | C[N]C(=O)COC(C)=O + [CH2]CN | 91.8 |
| C-N | CC(=O)OC[C]=O + C[N]CCN | 92.1 |
| C-H | [CH2]N(CCN)C(=O)COC(C)=O + [H] (hydrogen atom) | 93.8 |
| C-H | CC(=O)O[CH]C(=O)N(C)CCN + [H] (hydrogen atom) | 95.7 |
| C-C | [CH3] (methyl radical) + CN(CCN)C(=O)CO[C]=O | 96.4 |
| C-H | CC(=O)OCC(=O)N(C)[CH]CN + [H] (hydrogen atom) | 96.8 |
| C-O | C[C]=O (acetyl radical) + CN(CCN)C(=O)C[O] | 100.4 |
| C-H | [CH2]C(=O)OCC(=O)N(C)CCN + [H] (hydrogen atom) | 101.4 |
| N-H | CC(=O)OCC(=O)N(C)CC[NH] + [H] (hydrogen atom) | 101.7 |